# Bond lengths and angles (calculated, gas phase, atoms numbered as in the SMILES, hydrogens last)

## C=C(CO/C=C/O)c1ccc(Cl)cc1

bond: length (Å)
C1=C2: 1.338
C2-C3: 1.499
C3-O4: 1.416
O4-C5: 1.363
C5=C6: 1.336
C6-O7: 1.372
C2-C8: 1.479
C8:C9: 1.397
C9:C10: 1.389
C10:C11: 1.387
C11-Cl12: 1.731
C11:C13: 1.389
C13:C14: 1.387
C14:C8: 1.398

angle: value (degrees)
C1-C2-C3: 119.4
C1-C2-C8: 122.6
C3-C2-C8: 117.9
C2-C3-O4: 108.8
C3-O4-C5: 115.3
O4-C5-C6: 127.0
C5-C6-O7: 124.0
C2-C8-C9: 121.1
C2-C8-C14: 120.8
C9-C8-C14: 118.1
C8-C9-C10: 121.2
C9-C10-C11: 119.3
C10-C11-Cl12: 119.6
C10-C11-C13: 120.9

## C=C(CO/C=C\O)c1ccc(Cl)cc1

bond: length (Å)
C1=C2: 1.337
C2-C3: 1.506
C3-O4: 1.423
O4-C5: 1.378
C5=C6: 1.333
C6-O7: 1.356
C2-C8: 1.478
C8:C9: 1.397
C9:C10: 1.388
C10:C11: 1.388
C11-Cl12: 1.730
C11:C13: 1.388
C13:C14: 1.389
C14:C8: 1.398

angle: value (degrees)
C1-C2-C3: 120.3
C1-C2-C8: 122.5
C3-C2-C8: 117.2
C2-C3-O4: 112.5
C3-O4-C5: 113.2
O4-C5-C6: 119.4
C5-C6-O7: 124.4
C2-C8-C9: 120.6
C2-C8-C14: 121.1
C9-C8-C14: 118.3
C8-C9-C10: 121.2
C9-C10-C11: 119.2
C10-C11-Cl12: 119.6
C10-C11-C13: 120.9

## C=C(CO/C=C/OC(C)=O)CC(=O)O

bond: length (Å)
C1=C2: 1.331
C2-C3: 1.508
C3-O4: 1.418
O4-C5: 1.359
C5=C6: 1.331
C6-O7: 1.390
O7-C8: 1.350
C8-C9: 1.497
C8=O10: 1.206
C2-C11: 1.515
C11-C12: 1.510
C12=O13: 1.201
C12-O14: 1.349

angle: value (degrees)
C1-C2-C3: 122.6
C1-C2-C11: 121.6
C3-C2-C11: 115.8
C2-C3-O4: 113.9
C3-O4-C5: 116.2
O4-C5-C6: 125.5
C5-C6-O7: 118.3
C6-O7-C8: 116.0
O7-C8-C9: 110.6
O7-C8-O10: 124.0
C9-C8-O10: 125.4
C2-C11-C12: 108.6
C11-C12-O13: 125.2
C11-C12-O14: 111.3

## C=C(CO/C=C\OC(C)=O)CC(=O)O

bond: length (Å)
C1=C2: 1.332
C2-C3: 1.498
C3-O4: 1.427
O4-C5: 1.356
C5=C6: 1.330
C6-O7: 1.380
O7-C8: 1.358
C8-C9: 1.497
C8=O10: 1.200
C2-C11: 1.499
C11-C12: 1.506
C12=O13: 1.203
C12-O14: 1.348

angle: value (degrees)
C1-C2-C3: 121.1
C1-C2-C11: 121.9
C3-C2-C11: 116.9
C2-C3-O4: 107.9
C3-O4-C5: 113.9
O4-C5-C6: 122.5
C5-C6-O7: 119.7
C6-O7-C8: 116.5
O7-C8-C9: 110.2
O7-C8-O10: 123.8
C9-C8-O10: 126.1
C2-C11-C12: 113.9
C11-C12-O13: 126.6
C11-C12-O14: 110.9